Computed positions (Å), a relaxed molecule. Atoms in no particular order

atom x y z
C1 -1.216 1.826 -1.316
H2 1.233 -1.861 -0.321
H3 1.663 -0.595 -2.171
H4 1.118 1.258 -3.712
C5 -0.485 2.000 -2.492
O6 -0.612 -0.383 2.938
C7 -0.704 -2.113 0.512
H8 1.448 1.815 2.012
C9 0.505 -1.227 0.189
C10 0.355 0.102 2.371
N11 0.709 1.399 2.543
N12 -0.349 -3.124 1.501
H13 -0.472 -2.725 2.425
C14 1.231 -0.710 1.446
N15 -1.054 3.949 -4.103
H16 -2.025 2.504 -1.086
H17 -0.999 -2.611 -0.413
H18 -0.984 -3.908 1.437
C19 -0.802 3.076 -3.384
C20 0.859 0.087 -1.929
H21 2.109 -0.140 1.140
C22 -0.904 0.784 -0.455
H23 0.131 1.980 3.123
H24 -1.544 -1.493 0.832
H25 -1.479 0.662 0.452
C26 0.140 -0.101 -0.747
H27 1.573 -1.576 2.011
C28 0.557 1.125 -2.799

Bonds of each atom but hydrogen, with their lengths:
C1: C5 1.396, H16 1.080, C22 1.387
C5: C1 1.396, C19 1.433, C28 1.395
O6: C10 1.221
C7: C9 1.533, N12 1.458, H17 1.091, H24 1.092
C9: H2 1.092, C7 1.533, C14 1.541, C26 1.509
C10: O6 1.221, N11 1.355, C14 1.511
N11: H8 1.001, C10 1.355, H23 1.004
N12: C7 1.458, H13 1.014, H18 1.011
C14: C9 1.541, C10 1.511, H21 1.091, H27 1.089
N15: C19 1.159
C19: C5 1.433, N15 1.159
C20: H3 1.082, C26 1.396, C28 1.388
C22: C1 1.387, H25 1.081, C26 1.399
C26: C9 1.509, C20 1.396, C22 1.399
C28: H4 1.080, C5 1.395, C20 1.388

Double bond: O6=C10
Triple bond: N15#C19
Aromatic bonds: C1:C5, C1:C22, C5:C28, C20:C26, C20:C28, C22:C26

C9 [C@H]: H2, C7, C14 anticlockwise seen from C26

SMILES: N#Cc1ccc([C@H](CN)CC(N)=O)cc1

Atoms in the order of the SMILES: N15, C19, C5, C28, C20, C26, C9, C7, N12, C14, C10, N11, O6, C22, C1